Deprotonation enthalpies (calculated, gas phase, 298.15 K, ±2 kJ/mol)

**CC(=O)Oc1ccc2ccc(C#N)cc2n1**

ion formed	atom	deprotonation enthalpy (kJ/mol)
[CH2-]C(=O)Oc1ccc2ccc(C#N)cc2n1	C	1462.6

**O=C(OCCO)c1ccccc1**

ion formed	atom	deprotonation enthalpy (kJ/mol)
O=C(OCC[O-])c1ccccc1	O	1546.8

**CC1COC(C(N)=O)C1**

ion formed	atom	deprotonation enthalpy (kJ/mol)
CC1COC(C([NH-])=O)C1	N	1509.7
CC1CO[C-](C(N)=O)C1	C	1589.9

**C#CCC(F)F**

ion formed	atom	deprotonation enthalpy (kJ/mol)
[C-]#CCC(F)F	C	1559.5

**CC(=O)Cc1ccc(CN)s1**

ion formed	atom	deprotonation enthalpy (kJ/mol)
CC(=O)[CH-]c1ccc(CN)s1	C	1448.1
[CH2-]C(=O)Cc1ccc(CN)s1	C	1509.3
CC(=O)Cc1ccc(C[NH-])s1	N	1604.4

**COCC(N)=S**

ion formed	atom	deprotonation enthalpy (kJ/mol)
COCC([NH-])=S	N	1444.4

**CN(C)CC(=O)CN**

ion formed	atom	deprotonation enthalpy (kJ/mol)
CN(C)CC(=O)[CH-]N	C	1514.1
CN(C)[CH-]C(=O)CN	C	1515.9
CN(C)CC(=O)C[NH-]	N	1604.8